Computed positions (Å), relaxed positions (Å), forces (eV/Å, ±0.009) and work on the way back, half of force times distance (eV), distorted molecules. Atoms in the order of the SMILES, hydrogens last

Nc1ccc([C@@H](O)/C=C/C(=O)C(F)F)cc1:

27
positions, relaxed positions, forces, work
N -2.039 -3.306 -2.791 -2.048 -3.307 -2.790 -2.002 0.465 -0.833 0.008
C -1.684 -2.240 -1.909 -1.715 -2.377 -1.809 -1.478 -2.029 0.475 0.186
C -0.321 -2.175 -1.598 -0.373 -2.123 -1.502 -2.986 4.568 4.383 0.407
C -0.026 -1.226 -0.422 -0.040 -1.243 -0.486 -1.685 -3.181 -4.891 0.195
C -1.125 -0.668 0.175 -1.031 -0.599 0.257 3.255 2.764 3.702 0.400
C -0.589 0.334 1.407 -0.653 0.344 1.375 -4.732 1.240 -4.542 0.230
O 0.126 -0.296 2.311 0.094 -0.306 2.392 -0.426 -5.380 3.841 0.189
C 0.186 1.499 0.817 0.156 1.485 0.851 -14.533 -2.080 -4.898 0.149
C 1.306 1.640 1.159 1.418 1.746 1.203 13.981 4.191 3.495 1.082
C 1.996 2.834 0.563 2.132 2.882 0.595 4.058 1.542 -1.380 0.291
O 1.641 3.618 -0.302 1.658 3.665 -0.201 -0.401 -1.218 1.384 0.038
C 3.731 3.043 0.986 3.589 3.062 1.016 -5.401 -5.066 2.106 0.367
F 3.715 3.274 2.355 3.646 3.278 2.352 0.702 -0.929 -0.978 -0.025
F 4.306 1.764 0.638 4.277 1.921 0.761 -0.451 2.873 1.051 0.297
C -2.470 -0.885 -0.026 -2.363 -0.856 -0.049 -0.140 -0.823 -2.191 0.006
C -2.797 -1.670 -1.123 -2.707 -1.734 -1.071 7.159 0.980 0.541 0.305
H -2.989 -3.288 -3.279 -2.960 -3.185 -3.195 2.092 0.278 1.098 0.091
H -1.309 -3.578 -3.424 -1.343 -3.446 -3.496 -0.021 0.058 -0.155 0.010
H 0.329 -2.810 -2.056 0.406 -2.619 -2.066 1.994 -1.286 -1.204 -0.040
H 0.999 -0.947 -0.343 1.001 -1.049 -0.263 0.365 0.274 0.910 0.023
H -1.570 0.791 1.724 -1.578 0.758 1.795 0.675 -0.364 0.502 0.021
H -0.402 -1.229 2.632 -0.328 -1.150 2.563 2.194 4.066 -1.491 0.293
H -0.435 2.209 -0.032 -0.329 2.117 0.117 2.074 -2.085 2.612 0.400
H 1.953 1.151 1.925 1.934 1.136 1.930 -1.147 -0.043 -0.807 0.009
H 4.145 3.867 0.591 4.058 3.892 0.493 1.873 2.284 -2.131 0.051
H -3.270 -0.403 0.487 -3.146 -0.366 0.516 -0.071 0.291 0.740 0.012
H -3.721 -1.920 -1.289 -3.749 -1.926 -1.291 -4.948 -1.387 -1.335 0.075

Sum of the work: 5.071 eV. Energy above the relaxed shape: 5.303 eV

C=C[C@@H](S)OC(=O)CC(C)(C)C:

28
positions, relaxed positions, forces, work
C -3.603 0.206 0.729 -3.581 0.221 0.698 1.523 -0.089 -4.677 0.089
C -3.079 -0.135 1.843 -3.037 -0.121 1.862 0.088 -0.465 4.061 0.037
C -1.743 -0.713 2.071 -1.677 -0.715 2.026 1.322 -0.158 -1.412 0.076
S -1.863 -2.296 2.828 -1.850 -2.341 2.817 0.606 -1.128 0.496 0.027
O -1.032 -0.752 0.734 -1.054 -0.803 0.747 -3.551 0.003 0.751 0.044
C 0.216 -0.964 0.748 0.291 -0.937 0.760 5.254 0.176 2.014 0.211
O 0.917 -1.029 1.819 0.936 -0.992 1.777 -2.071 -0.047 -3.288 0.049
C 0.827 -0.977 -0.704 0.849 -0.976 -0.632 -2.083 0.288 2.253 0.058
C 1.373 0.370 -1.149 1.361 0.395 -1.123 -0.348 1.509 1.733 0.043
C 0.308 1.470 -1.073 0.241 1.432 -1.081 -1.650 -2.134 -1.276 0.101
C 1.821 0.144 -2.528 1.828 0.212 -2.565 1.162 2.706 -1.826 0.130
C 2.540 0.909 -0.257 2.534 0.865 -0.268 0.330 -1.563 -3.459 0.052
H -3.029 0.047 -0.254 -3.052 0.084 -0.233 -1.055 0.400 1.610 0.036
H -4.523 0.677 0.699 -4.571 0.652 0.664 -1.692 0.620 -0.204 0.036
H -3.708 -0.012 2.765 -3.578 0.016 2.790 0.924 -0.092 -0.747 0.049
H -1.064 -0.159 2.682 -1.056 -0.105 2.678 0.076 0.805 0.412 0.021
H -0.546 -2.413 3.231 -0.570 -2.424 3.200 -0.953 0.279 -0.386 0.016
H 0.003 -1.366 -1.344 0.078 -1.338 -1.311 0.826 0.371 0.091 0.038
H 1.645 -1.630 -0.644 1.680 -1.683 -0.629 1.008 -1.250 -0.160 0.050
H -0.010 1.625 -0.062 -0.095 1.621 -0.061 -0.281 0.059 0.558 0.012
H -0.569 1.102 -1.689 -0.621 1.103 -1.663 0.562 0.592 0.773 -0.004
H 0.594 2.399 -1.484 0.593 2.376 -1.498 0.693 0.925 -0.478 -0.008
H 2.173 1.125 -2.969 2.216 1.153 -2.959 -0.109 -0.820 0.462 -0.012
H 1.047 -0.128 -3.197 1.007 -0.112 -3.206 -0.988 -0.624 -0.458 0.017
H 2.639 -0.523 -2.645 2.623 -0.532 -2.625 0.632 -0.782 0.158 0.000
H 3.301 0.145 -0.330 3.350 0.140 -0.294 0.702 -0.002 0.089 0.019
H 2.911 1.837 -0.707 2.913 1.816 -0.646 -0.098 -0.139 0.374 0.013
H 2.288 0.965 0.730 2.244 1.000 0.774 -0.828 0.561 2.534 0.084

Sum of the work: 1.284 eV. Energy above the relaxed shape: 1.297 eV

CS/C=C\C(=O)OCc1ccc(C#N)cc1:

27
positions, relaxed positions, forces, work
C -3.235 -3.761 2.340 -3.223 -3.805 2.333 0.764 -1.520 0.231 0.037
S -2.505 -2.701 1.102 -2.549 -2.698 1.076 -1.160 0.649 -0.419 0.032
C -0.879 -3.139 1.237 -0.881 -3.125 1.232 1.288 0.773 -0.727 0.006
C 0.164 -2.595 0.544 0.150 -2.606 0.539 -2.578 -0.307 0.459 0.019
C -0.085 -1.574 -0.458 -0.054 -1.569 -0.465 4.792 -1.923 1.101 0.066
O -1.092 -1.083 -0.740 -1.131 -1.101 -0.765 -4.420 1.986 -1.101 0.082
O 1.112 -1.258 -1.038 1.110 -1.187 -1.031 -0.381 1.518 -0.845 0.051
C 0.982 -0.126 -1.996 1.002 -0.142 -2.017 0.944 -1.498 -0.786 0.030
C 1.032 1.222 -1.368 1.039 1.214 -1.374 -1.292 0.187 0.443 -0.007
C 2.229 1.847 -1.122 2.265 1.828 -1.122 2.560 -2.043 -1.363 0.065
C 2.332 3.075 -0.540 2.322 3.072 -0.509 -0.173 1.877 1.138 0.016
C 1.155 3.714 -0.131 1.136 3.710 -0.143 -0.612 -1.802 -0.921 0.015
C 1.193 4.959 0.519 1.185 4.998 0.486 0.090 2.626 0.958 0.035
N 1.243 6.031 1.003 1.227 6.039 0.992 -0.100 -1.790 -0.682 -0.003
C -0.099 3.066 -0.412 -0.097 3.104 -0.392 -0.459 4.516 2.333 0.109
C -0.177 1.892 -0.991 -0.140 1.860 -1.005 1.151 -3.589 -1.925 0.092
H -3.050 -4.827 2.107 -3.032 -4.845 2.081 0.091 0.512 0.015 -0.004
H -2.837 -3.577 3.338 -2.820 -3.571 3.314 -0.165 0.210 -0.075 0.000
H -4.303 -3.675 2.327 -4.297 -3.636 2.344 -0.504 0.511 -0.007 0.008
H -0.700 -3.883 1.965 -0.675 -3.890 1.971 0.377 -0.748 0.653 0.009
H 1.138 -2.916 0.700 1.156 -2.950 0.724 1.484 -0.532 0.268 0.026
H 0.104 -0.291 -2.618 0.085 -0.283 -2.585 -0.267 0.161 0.398 0.010
H 1.824 -0.301 -2.691 1.864 -0.287 -2.662 -0.160 0.300 0.615 0.008
H 3.189 1.313 -1.458 3.182 1.330 -1.408 -1.540 0.857 0.592 0.027
H 3.279 3.595 -0.347 3.270 3.552 -0.318 -0.369 -0.522 -0.218 0.010
H -1.022 3.619 -0.107 -1.008 3.608 -0.104 0.902 -0.584 -0.298 0.009
H -1.092 1.375 -1.223 -1.088 1.376 -1.189 -0.262 0.173 0.165 0.002

Sum of the work: 0.751 eV. Energy above the relaxed shape: 0.741 eV

O=C(/C=C/F)OCO:

13
positions, relaxed positions, forces, work
O -0.578 0.832 0.753 -0.578 0.832 0.753 0.003 0.004 -0.017 0.000
C -0.156 -0.104 0.110 -0.156 -0.104 0.110 -0.017 0.022 0.028 0.000
C -0.246 -1.516 0.506 -0.246 -1.516 0.506 0.024 -0.024 -0.031 0.000
C -0.837 -1.812 1.657 -0.837 -1.812 1.657 -0.010 -0.034 0.044 0.000
F -0.950 -3.068 2.078 -0.950 -3.068 2.078 -0.002 0.027 -0.017 0.000
O 0.464 0.033 -1.070 0.464 0.033 -1.070 0.020 0.018 -0.014 0.000
C 0.554 1.399 -1.522 0.554 1.399 -1.522 0.083 -0.057 -0.109 0.000
O 1.391 2.157 -0.733 1.391 2.157 -0.733 2.324 -0.933 -4.329 0.000
H 0.169 -2.277 -0.135 0.169 -2.277 -0.135 -0.005 0.004 0.001 0.000
H -1.264 -1.086 2.333 -1.264 -1.086 2.333 0.001 0.003 0.000 0.000
H -0.458 1.798 -1.557 -0.458 1.798 -1.557 -0.009 0.023 0.019 0.000
H 0.989 1.327 -2.510 0.989 1.327 -2.510 -0.018 -0.001 -0.001 0.000
H 0.960 2.305 0.026 0.922 2.318 0.092 -2.394 0.947 4.425 0.198

Sum of the work: 0.198 eV. Energy above the relaxed shape: 0.180 eV